Calculated positions (Å), a relaxed molecule. Atoms in the order of the SMILES, hydrogens last

# CC(C)(C)[C@@H]1C(=O)OC[C@@H]1CO

atom x y z
C1 1.689 -0.352 1.279
C2 0.273 0.224 1.237
C3 -0.738 -0.835 1.679
C4 0.203 1.394 2.222
C5 0.006 0.772 -0.178
C6 -1.414 1.247 -0.462
O7 -2.267 1.591 0.305
O8 -1.615 1.248 -1.802
C9 -0.422 0.804 -2.475
C10 0.327 -0.036 -1.445
C11 -0.185 -1.466 -1.472
O12 0.106 -1.973 -2.767
H13 1.927 -0.674 2.293
H14 1.804 -1.213 0.620
H15 2.423 0.399 0.985
H16 -0.695 -1.736 1.069
H17 -1.752 -0.441 1.652
H18 -0.518 -1.129 2.707
H19 0.424 1.043 3.231
H20 0.938 2.160 1.966
H21 -0.786 1.847 2.220
H22 0.610 1.685 -0.267
H23 0.155 1.679 -2.776
H24 -0.726 0.243 -3.352
H25 1.394 -0.050 -1.660
H26 -1.262 -1.488 -1.277
H27 0.314 -2.067 -0.710
H28 -0.213 -2.875 -2.821